**Reaction enthalpies from bond strengths (computed, isolated molecules, 298.15 K, bond dissociation enthalpies in kcal/mol, machine-learned potential, ±0.5 kcal/mol)**

O=C(CO)C(O)C1CO1 + OO -> O=C(O)CO + OC(O)C1CO1
Broken: C-C in O=C(CO)C(O)C1CO1 79.4, O-O in OO 50.1
Formed: C-O in O=C(O)CO 110.6, C-O in OC(O)C1CO1 96.5
ΔH = 129.5 - 207.1 = -77.6 kcal/mol

O=C(CO)C(O)CCO + Cl -> O=C(C(O)Cl)C(O)CCO + [H][H]
Broken: C-H in O=C(CO)C(O)CCO 81.5, Cl-H in Cl 103.0
Formed: C-Cl in O=C(C(O)Cl)C(O)CCO 67.5, H-H in [H][H] 104.1
ΔH = 184.5 - 171.6 = 12.9 kcal/mol